## Calculated dissociation curves (gas phase, molecules kept rigid in the shapes that they have in contact, zero with the same shapes far apart, ±0.004 eV)

### S/C=C/[C@@H]1CO1 and O=c1cc[nH]c(=O)[nH]1, O···H

{"distance_angstrom": 1.49, "interaction_energy_ev": -0.233}
{"distance_angstrom": 1.69, "interaction_energy_ev": -0.467}
{"distance_angstrom": 1.89, "interaction_energy_ev": -0.517}
{"distance_angstrom": 2.09, "interaction_energy_ev": -0.489}
{"distance_angstrom": 2.29, "interaction_energy_ev": -0.433}
{"distance_angstrom": 2.59, "interaction_energy_ev": -0.342}
{"distance_angstrom": 2.89, "interaction_energy_ev": -0.264}
{"distance_angstrom": 3.39, "interaction_energy_ev": -0.171}
{"distance_angstrom": 3.89, "interaction_energy_ev": -0.114}
{"distance_angstrom": 4.89, "interaction_energy_ev": -0.054}
{"distance_angstrom": 5.89, "interaction_energy_ev": -0.028}
{"distance_angstrom": 7.89, "interaction_energy_ev": -0.010}

### C[S@@](=O)CCBr and c1ccoc1, Br···O

{"distance_angstrom": 3.16, "interaction_energy_ev": -0.174}
{"distance_angstrom": 3.36, "interaction_energy_ev": -0.237}
{"distance_angstrom": 3.56, "interaction_energy_ev": -0.254}
{"distance_angstrom": 3.76, "interaction_energy_ev": -0.243}
{"distance_angstrom": 3.96, "interaction_energy_ev": -0.219}
{"distance_angstrom": 4.26, "interaction_energy_ev": -0.173}
{"distance_angstrom": 4.56, "interaction_energy_ev": -0.128}
{"distance_angstrom": 5.06, "interaction_energy_ev": -0.071}
{"distance_angstrom": 5.56, "interaction_energy_ev": -0.035}
{"distance_angstrom": 6.56, "interaction_energy_ev": -0.003}
{"distance_angstrom": 7.56, "interaction_energy_ev": 0.004}
{"distance_angstrom": 9.56, "interaction_energy_ev": 0.004}

### NS(=O)(=O)CS and CF, H···F

{"distance_angstrom": 1.54, "interaction_energy_ev": -0.068}
{"distance_angstrom": 1.74, "interaction_energy_ev": -0.234}
{"distance_angstrom": 1.94, "interaction_energy_ev": -0.269}
{"distance_angstrom": 2.14, "interaction_energy_ev": -0.251}
{"distance_angstrom": 2.34, "interaction_energy_ev": -0.217}
{"distance_angstrom": 2.64, "interaction_energy_ev": -0.165}
{"distance_angstrom": 2.94, "interaction_energy_ev": -0.123}
{"distance_angstrom": 3.44, "interaction_energy_ev": -0.077}
{"distance_angstrom": 3.94, "interaction_energy_ev": -0.050}
{"distance_angstrom": 4.94, "interaction_energy_ev": -0.024}
{"distance_angstrom": 5.94, "interaction_energy_ev": -0.013}
{"distance_angstrom": 7.94, "interaction_energy_ev": -0.006}